**Tautomers, calculated (isolated molecules, 298.15 K, from a machine-learned potential, ±0.4 kcal/mol)**

tautomer A,tautomer B,ΔH (A to B) (kcal/mol),ΔG (A to B) (kcal/mol),B at equilibrium (%)
N=C1C=CC=NC1=CO,Nc1cccnc1C=O,-17.3,-17.7,>99
N=C1C=CC=NC1C=O,Nc1cccnc1C=O,-35.6,-34.7,>99
N=C1CC=CN=C1C=O,Nc1cccnc1C=O,-34.7,-33.9,>99
N=c1[nH]cccc1F,Nc1ncccc1F,-13.7,-13.7,>99
NC1=NC=CCC1=O,Nc1ncccc1O,-14.8,-13.8,>99
N=C1NC=CCC1=O,Nc1ncccc1O,-17.4,-16.4,>99
N=c1[nH]cccc1O,Nc1ncccc1O,-9.1,-9.4,>99
N=c1[nH]cccc1S,Nc1ncccc1S,-14.0,-14.2,>99
NC1=NC=CCC1=S,Nc1ncccc1S,-24.9,-24.5,>99
N=C1NC=CCC1=S,Nc1ncccc1S,-28.8,-28.1,>99